Isomers (computed, isolated molecules, 298.15 K, machine-learned potential, ±0.2 kcal/mol)

C6H12Si

isomer	enthalpy above the lowest of these (kcal/mol)
C/C(=C/[SiH3])C1CC1	0.5
C/C(=C\[SiH3])C1CC1	0.0

C7H9F3O3

isomer	enthalpy above the lowest of these (kcal/mol)
O=C[C@H](/C=C/OC(F)(F)F)CCO	1.7
O=C[C@H](/C=C\OC(F)(F)F)CCO	0.0